Geometry (computed, isolated molecules, Å, at the energy minimum)

36
C13H15N5O3
H 0.4211 0.3747 -0.3487
C -2.2318 -2.2513 -1.5063
H 0.7935 -1.5082 1.9865
H -1.7490 0.9724 0.8522
C 1.2750 1.5511 2.2703
C -1.5255 -1.1229 -1.0903
H 3.7964 -0.2708 2.4871
C 2.6891 -0.8381 -0.7021
O 0.6729 2.7605 -0.1805
C -2.5082 0.1389 -2.8834
C -3.0670 -2.1767 -2.6085
C -0.1005 1.9288 1.8794
N 3.2670 1.6153 3.0985
H -2.1078 -3.1725 -0.9551
C 0.0269 -0.2087 0.4824
H -0.6476 2.4270 2.6738
O -0.9064 3.8527 0.8277
N 3.0635 0.4172 2.5116
H -3.8647 -0.9209 -4.1634
H -1.1295 0.9712 -1.4768
N 2.1973 -1.5344 0.4851
C 1.8326 0.3371 1.9819
H 3.0622 0.1455 -0.4181
N -0.0955 2.9466 0.7515
H 1.9357 -0.7024 -1.4835
H 3.5175 -1.4051 -1.1198
N 2.1752 2.3068 2.9574
H -1.1447 0.1020 2.2535
C -0.8407 0.6813 1.3796
H -3.6075 -3.0574 -2.9253
H 1.7975 -2.4225 0.2154
C -3.2114 -0.9785 -3.3053
C 1.2069 -0.8040 1.2584
O -0.7187 -1.3122 0.0012
H -2.6120 1.0768 -3.4104
C -1.6618 0.0806 -1.7761

Structure: CN[C@H]1c2[nH]nnc2[C@@H]([N+](=O)[O-])C[C@@H]1Oc1ccccc1